# Arch cut from table salt, Na12Cl12, heated, 1.5 ps at each temperature, computed

temperature (K)  bonds left from before heating  pieces  outcome
300              97%                             1       bends but holds
700              94%                             1       bends but holds
1100             94%                             1       folds up
1600             75%                             2       loses a piece
2200             61%                             2       loses its order and sheds a piece

Pieces at the end of 1600 K: Na7Cl7 and Na5Cl5

# Bridge cut from different solids and heated, 1.5 ps at each temperature

cut from: potassium bromide, potassium bromide, potassium bromide, silver chloride, magnesium oxide, silver chloride, potassium bromide, gold, calcium oxide, diamond, copper chloride, copper, magnesium oxide, gold, gold, silver, silicon carbide, lithium fluoride, germanium, magnesium oxide, silver chloride, table salt, magnesium oxide, copper, table salt, silicon, magnesium oxide, gold, zinc oxide, potassium bromide, table salt, silicon, diamond
atoms: K26Br26, K26Br26, K24Br24, Ag19Cl19, Mg14O14, Ag22Cl22, K22Br22, Au34, Ca22O22, C75H84, Cu13Cl13, Cu46, Mg29O29, Au56, Au36, Ag60, C26H64Si26, Li22F22, Ge57H80, Mg15O15, Ag24Cl24, Na25Cl25, Mg24O24, Cu30, Na20Cl20, H36Si24, Mg25O25, Au42, Zn13O13, K34Br34, Na12Cl12, H76Si46, C76H86
300 K: loses its shape without heat, holds its shape, loses its shape without heat, loses its shape without heat, holds its shape, loses its shape without heat, loses its shape without heat, loses its shape without heat, bends but holds, holds its shape, loses its shape without heat, loses its shape without heat, loses its shape without heat, loses its shape without heat, loses its shape without heat, bends but holds, holds its shape, loses its shape without heat, holds its shape, loses its shape without heat, loses its shape without heat, bends but holds, bends but holds, loses its shape without heat, loses its shape without heat, holds its shape, holds its shape, loses its shape without heat, loses its shape without heat, holds its shape, bends but holds, holds its shape, holds its shape
700 K: loses its shape without heat, holds its shape, loses its shape without heat, loses its shape without heat, bends but holds, loses its shape without heat, loses its shape without heat, loses its shape without heat, bends but holds, holds its shape, loses its shape without heat, loses its shape without heat, loses its shape without heat, loses its shape without heat, loses its shape without heat, bends but holds, holds its shape, loses its shape without heat, holds its shape, loses its shape without heat, loses its shape without heat, bends but holds, bends but holds, loses its shape without heat, loses its shape without heat, holds its shape, bends but holds, loses its shape without heat, loses its shape without heat, holds its shape, bends but holds, holds its shape, holds its shape
1100 K: loses its shape without heat, bends but holds, loses its shape without heat, loses its shape without heat, holds its shape, loses its shape without heat, loses its shape without heat, loses its shape without heat, bends but holds, holds its shape, loses its shape without heat, loses its shape without heat, loses its shape without heat, loses its shape without heat, loses its shape without heat, bends but holds, holds its shape, loses its shape without heat, holds its shape, loses its shape without heat, loses its shape without heat, rearranges, bends but holds, loses its shape without heat, loses its shape without heat, holds its shape, bends but holds, loses its shape without heat, loses its shape without heat, bends but holds, rearranges, holds its shape, holds its shape
1600 K: loses its shape without heat, loses its order, loses its shape without heat, loses its shape without heat, bends but holds, loses its shape without heat, loses its shape without heat, loses its shape without heat, rearranges, holds its shape, loses its shape without heat, loses its shape without heat, loses its shape without heat, loses its shape without heat, loses its shape without heat, loses its order, holds its shape, loses its shape without heat, bends but holds, loses its shape without heat, loses its shape without heat, loses its order, folds up, loses its shape without heat, loses its shape without heat, holds its shape, bends but holds, loses its shape without heat, loses its shape without heat, rearranges, loses its order, bends but holds, holds its shape
2200 K: loses its shape without heat, loses its order and sheds a piece, loses its shape without heat, loses its shape without heat, rearranges, loses its shape without heat, loses its shape without heat, loses its shape without heat, loses its order, holds its shape, loses its shape without heat, loses its shape without heat, loses its shape without heat, loses its shape without heat, loses its shape without heat, loses its order, holds its shape, loses its shape without heat, loses a piece, loses its shape without heat, loses its shape without heat, loses its order, bends but holds, loses its shape without heat, loses its shape without heat, bends but holds, rearranges, loses its shape without heat, loses its shape without heat, loses its order, loses its order, bends but holds, holds its shape

# Cactus cut from diamond, C30H38, heated, 1.5 ps at each temperature

| temperature (K) | bonds left from before heating | pieces | outcome |
| --- | --- | --- | --- |
| 300 | 100% | 1 | holds its shape |
| 700 | 100% | 1 | holds its shape |
| 1100 | 100% | 1 | holds its shape |
| 1600 | 100% | 1 | holds its shape |
| 2200 | 100% | 1 | holds its shape |

# Cross cut from germanium, Ge62H90, heated, 1.5 ps at each temperature

temperature (K)  bonds left from before heating  pieces  outcome
300              100%                            1       holds its shape
700              100%                            1       holds its shape
1100             100%                            1       holds its shape
1600             100%                            1       bends but holds
2200             99%                             1       bends but holds

# Cross cut from gold, Au54

Root-mean-square spreads of the atoms along three axes (Å): as cut 3.8 × 3.6 × 3.4, relaxed 2.9 × 2.7 × 2.4

Energy released: 36.3 eV, error not measured

# Rocket cut from silicon carbide, C13H42Si15, heated, 1.5 ps at each temperature

temperature (K),bonds left from before heating,pieces,outcome
300,100%,1,holds its shape
700,100%,1,holds its shape
1100,100%,1,holds its shape
1600,100%,1,holds its shape
2200,100%,1,holds its shape